## Calculated tautomeric equilibria (gas phase, 298.15 K, ±1.7 to 4 kJ/mol)

tautomer A	tautomer B	ΔH (A to B) (kJ/mol)	ΔG (A to B) (kJ/mol)	B at equilibrium (%)
C#Cc1ccccc1N=C(C)O	C#Cc1ccccc1NC(C)=O	-46.9	-49.2	>99
C#Cc1ccccc1NC(=C)O	C#Cc1ccccc1NC(C)=O	-103.1	-105.7	>99
CP(C)C(=CO)CCF	CP(C)C(C=O)CCF	-28.0	-30.2	>99
C#Cc1cccc(NC=C(C)O)c1	C#Cc1cccc(NCC(C)=O)c1	-30.6	-33.9	>99
C#Cc1cccc(NCC(=C)O)c1	C#Cc1cccc(NCC(C)=O)c1	-50.3	-55.5	>99
C#Cc1cccc(N=CC(C)O)c1	C#Cc1cccc(NCC(C)=O)c1	-34.9	-37.8	>99
C#CC1CC(C(=N)O)C(=O)O1	C#CC1CC(C(N)=O)C(=O)O1	-54.4	-56.0	>99
C#CC1CC(=C(N)O)C(=O)O1	C#CC1CC(C(N)=O)C(=O)O1	-42.2	-43.2	>99
C#CC1CC(C(N)=O)=C(O)O1	C#CC1CC(C(N)=O)C(=O)O1	-52.8	-53.1	>99
C#CC1CC(C(=N)O)=C(O)O1	C#CC1CC(C(N)=O)C(=O)O1	-112.7	-114.3	>99
CC(=O)C=C(O)ON=C[N+](=O)[O-]	CC(=O)CC(=O)ON=C[N+](=O)[O-]	-22.5	-23.4	>99
CC(O)=CC(=O)ON=C=[N+]([O-])O	CC(=O)CC(=O)ON=C[N+](=O)[O-]	-147.9	-148.4	>99
C=C(O)CC(=O)ON=C=[N+]([O-])O	CC(=O)CC(=O)ON=C[N+](=O)[O-]	-202.2	-202.0	>99
CC(O)=CC(=O)ON=C[N+](=O)[O-]	CC(=O)CC(=O)ON=C[N+](=O)[O-]	7.3	4.9	12
O=S(=O)(C(Cc1cncs1)=[N+]([O-])O)c1ccnc(CO)c1	O=[N+]([O-])C(Cc1cncs1)S(=O)(=O)c1ccnc(CO)c1	-54.3	-52.1	>99
C=C(O)OCC(C=CO)C(C)=O	CC(=O)OCC(CC=O)C(C)=O	-151.1	-153.8	>99
CC(=O)OCC(C=CO)=C(C)O	CC(=O)OCC(CC=O)C(C)=O	-61.4	-65.3	>99
C=C(O)C(C=CO)COC(C)=O	CC(=O)OCC(CC=O)C(C)=O	-90.1	-95.5	>99
CC(=O)OCC(C=CO)C(C)=O	CC(=O)OCC(CC=O)C(C)=O	-34.9	-38.3	>99
C=CN1CCC(CO)C=C1O	C=CN1CCC(CO)CC1=O	-93.9	-93.9	>99
CC1CC=C(O)C(Cc2ccccc2)C1	CC1CCC(=O)C(Cc2ccccc2)C1	-42.9	-44.1	>99
CC1CCC(O)=C(Cc2ccccc2)C1	CC1CCC(=O)C(Cc2ccccc2)C1	-39.0	-39.5	>99
CC#CC(N)C(O)=NCCC(C)=O	CC#CC(N)C(=O)NCCC(C)=O	-62.0	-66.2	>99
CC#CC(N)=C(O)NCCC(C)=O	CC#CC(N)C(=O)NCCC(C)=O	-72.1	-71.7	>99
C=C(O)CCNC(=O)C(N)C#CC	CC#CC(N)C(=O)NCCC(C)=O	-56.2	-62.9	>99
C=C(O)CCN=C(O)C(N)C#CC	CC#CC(N)C(=O)NCCC(C)=O	-94.8	-102.1	>99
C=C(O)OC(C=CO)COc1ccccc1	CC(=O)OC(CC=O)COc1ccccc1	-148.7	-153.2	>99
C=C(O)OC(CC=O)COc1ccccc1	CC(=O)OC(CC=O)COc1ccccc1	-111.4	-114.3	>99
CC(=O)OC(C=CO)COc1ccccc1	CC(=O)OC(CC=O)COc1ccccc1	-28.3	-33.0	>99